## Electron affinities of radicals, computed (gas phase, 298.15 K, ±2 kJ/mol)

radical	anion	electron affinity (kJ/mol)
O=C([S])Cc1ccco1	O=C([S-])Cc1ccco1	286
O=C(S)[CH]c1ccco1	O=C(S)[CH-]c1ccco1	196
CC(C)c1csc([S])n1	CC(C)c1csc([S-])n1	261